# Geometry and vibrations (computed, gas phase, Å, at the energy minimum)

## CO[C@H]1CCC(=O)[C@H](OC)C1, C8H14O3

Frequencies (harmonic, cm-1): 52, 77, 101, 134, 157, 195, 212, 252, 289, 305, 360, 386, 435, 460, 516, 590, 644, 723, 762, 847, 872, 920, 948, 980, 1042, 1063, 1090, 1116, 1135, 1145, 1168, 1182, 1184, 1188, 1220, 1239, 1256, 1271, 1324, 1343, 1346, 1376, 1384, 1396, 1407, 1476, 1478, 1482, 1488, 1496, 1497, 1510, 1521, 1525, 1783, 2966, 2993, 3002, 3005, 3049, 3054, 3057, 3063, 3095, 3107, 3108, 3128, 3140, 3146
Zero-point energy: 5.905 eV
Entropy at 298.15 K (vibrations below 60 cm^-1 counted as 60): 438.7 J/(mol K)
Rotational constants (GHz): 1.643, 0.858, 0.648

25
CO[C@H]1CCC(=O)[C@H](OC)C1 C8H14O3
C 0.71 1.86 -2.17
O 0.26 0.54 -1.94
C -0.94 0.48 -1.18
C -1.43 -0.95 -1.27
C -0.47 -1.92 -0.57
C -0.24 -1.47 0.86
O -0.47 -2.17 1.82
C 0.27 -0.04 0.98
O 0.40 0.41 2.30
C 1.51 -0.17 2.97
C -0.72 0.89 0.27
H 1.08 2.33 -1.26
H 1.52 1.80 -2.89
H -0.09 2.48 -2.59
H -1.68 1.15 -1.63
H -1.54 -1.23 -2.32
H -2.42 -1.02 -0.80
H -0.85 -2.94 -0.56
H 0.49 -1.90 -1.10
H 1.23 0.01 0.45
H 1.39 -1.24 3.10
H 2.44 0.03 2.42
H 1.57 0.31 3.94
H -0.36 1.91 0.35
H -1.68 0.84 0.80

## CC(C)(C)CC(C)(C)c1cnnn1C#N, C11H18N4

Frequencies (harmonic, cm-1): 35, 61, 81, 134, 153, 166, 202, 224, 244, 256, 265, 270, 292, 311, 320, 334, 356, 379, 394, 411, 418, 459, 488, 536, 554, 614, 668, 689, 715, 762, 850, 850, 894, 932, 946, 954, 961, 962, 978, 1006, 1020, 1036, 1056, 1061, 1123, 1151, 1162, 1208, 1232, 1252, 1290, 1293, 1299, 1353, 1365, 1381, 1402, 1404, 1407, 1428, 1434, 1439, 1478, 1487, 1492, 1495, 1497, 1501, 1511, 1518, 1520, 1522, 1535, 1592, 2311, 3013, 3024, 3027, 3031, 3038, 3046, 3060, 3098, 3100, 3102, 3108, 3112, 3113, 3117, 3118, 3128, 3160, 3289
Zero-point energy: 7.691 eV
Entropy at 298.15 K (vibrations below 60 cm^-1 counted as 60): 510.0 J/(mol K)
Rotational constants (GHz): 0.787, 0.518, 0.482

33
CC(C)(C)CC(C)(C)c1cnnn1C#N C11H18N4
C -2.17 -0.17 -0.94
C -1.51 0.32 0.35
C -2.55 0.25 1.47
C -1.12 1.79 0.17
C -0.34 -0.56 0.82
C 0.88 -0.91 -0.08
C 0.52 -1.91 -1.18
C 1.92 -1.60 0.82
C 1.50 0.29 -0.72
C 1.71 0.64 -2.02
N 2.34 1.86 -2.08
N 2.55 2.30 -0.90
N 2.05 1.35 -0.03
C 2.10 1.58 1.29
N 2.14 1.77 2.43
H -1.54 0.01 -1.81
H -3.11 0.37 -1.10
H -2.40 -1.23 -0.89
H -3.41 0.89 1.24
H -2.91 -0.77 1.61
H -2.12 0.59 2.42
H -0.63 2.18 1.07
H -2.01 2.39 0.00
H -0.46 1.95 -0.68
H 0.05 -0.10 1.73
H -0.75 -1.52 1.13
H -0.15 -1.50 -1.93
H 1.42 -2.26 -1.68
H 0.03 -2.78 -0.73
H 2.23 -0.96 1.65
H 1.49 -2.50 1.25
H 2.80 -1.88 0.25
H 1.45 0.10 -2.91

## C1C[C@]23CCSC[C@@H]2COC[C@H]3N1, C10H17NOS

Frequencies (harmonic, cm-1): 83, 140, 152, 195, 235, 248, 274, 295, 322, 358, 418, 431, 480, 521, 556, 572, 598, 645, 664, 736, 746, 822, 839, 887, 890, 910, 923, 944, 988, 995, 1013, 1036, 1052, 1065, 1082, 1092, 1119, 1136, 1156, 1175, 1183, 1200, 1211, 1233, 1240, 1256, 1262, 1277, 1282, 1314, 1327, 1343, 1358, 1362, 1372, 1387, 1405, 1422, 1443, 1471, 1480, 1486, 1500, 1515, 1532, 1532, 1534, 2933, 3002, 3017, 3023, 3040, 3046, 3050, 3054, 3061, 3083, 3089, 3091, 3095, 3103, 3108, 3127, 3534
Zero-point energy: 7.264 eV
Entropy at 298.15 K (vibrations below 60 cm^-1 counted as 60): 425.9 J/(mol K)
Rotational constants (GHz): 1.046, 0.669, 0.498

30
C1C[C@]23CCSC[C@@H]2COC[C@H]3N1 C10H17NOS
C 0.70 -1.52 -1.86
C 1.08 -1.15 -0.39
C 0.11 0.01 -0.11
C 0.65 1.27 -0.80
C 1.95 1.73 -0.15
S 1.93 1.94 1.66
C 0.92 0.53 2.21
C -0.29 0.43 1.31
C -1.51 -0.34 1.79
O -2.63 -0.04 0.95
C -2.37 0.13 -0.45
C -1.11 -0.63 -0.76
N -0.64 -0.90 -2.11
H 0.68 -2.60 -1.99
H 1.43 -1.11 -2.56
H 0.88 -1.98 0.28
H 2.14 -0.90 -0.30
H -0.10 2.07 -0.74
H 0.84 1.09 -1.86
H 2.24 2.71 -0.52
H 2.76 1.04 -0.41
H 0.64 0.78 3.24
H 1.51 -0.39 2.23
H -0.67 1.45 1.22
H -1.33 -1.42 1.83
H -1.80 -0.01 2.78
H -2.27 1.20 -0.69
H -3.24 -0.26 -0.98
H -1.26 -1.59 -0.23
H -1.24 -1.57 -2.58

## C1C[C@]23CCSC[C@@H]2COC[C@@H]3N1, C10H17NOS

Frequencies (harmonic, cm-1): 66, 110, 188, 200, 222, 241, 266, 293, 314, 349, 415, 434, 469, 476, 544, 585, 634, 683, 699, 773, 790, 823, 846, 863, 887, 912, 939, 956, 974, 989, 1007, 1036, 1050, 1061, 1064, 1107, 1131, 1143, 1153, 1167, 1181, 1182, 1218, 1240, 1242, 1269, 1277, 1280, 1300, 1317, 1328, 1342, 1349, 1358, 1376, 1386, 1390, 1400, 1420, 1450, 1468, 1476, 1483, 1496, 1502, 1519, 1532, 2979, 2992, 3021, 3022, 3023, 3032, 3035, 3048, 3062, 3074, 3076, 3083, 3086, 3090, 3108, 3111, 3530
Zero-point energy: 7.254 eV
Entropy at 298.15 K (vibrations below 60 cm^-1 counted as 60): 428.5 J/(mol K)
Rotational constants (GHz): 1.267, 0.602, 0.494

30
C1C[C@]23CCSC[C@@H]2COC[C@@H]3N1 C10H17NOS
C 0.77 -2.25 -0.41
C 1.20 -0.78 -0.39
C -0.11 0.05 -0.38
C -0.27 0.83 -1.69
C 0.76 1.93 -1.89
S 0.66 3.21 -0.62
C 0.82 2.12 0.81
C -0.22 1.00 0.82
C -0.11 0.24 2.15
O -0.56 -1.10 2.06
C -1.66 -1.21 1.17
C -1.22 -1.02 -0.28
N -0.60 -2.18 -0.91
H 1.38 -2.86 -1.07
H 0.83 -2.67 0.60
H 1.84 -0.57 0.47
H 1.78 -0.55 -1.28
H -0.22 0.12 -2.51
H -1.27 1.29 -1.71
H 1.77 1.53 -1.91
H 0.59 2.44 -2.84
H 0.71 2.76 1.68
H 1.83 1.70 0.83
H -1.20 1.48 0.76
H -0.69 0.77 2.92
H 0.92 0.18 2.48
H -2.44 -0.49 1.44
H -2.07 -2.21 1.31
H -2.10 -0.72 -0.87
H -1.13 -3.03 -0.74

## OB(O)[C@]1(CCC[C@H]2Cc3cnccc3CO2)CCCO1, C15H22BNO4

Frequencies (harmonic, cm-1): 19, 22, 35, 49, 63, 77, 94, 128, 156, 171, 186, 212, 230, 264, 268, 278, 319, 346, 364, 391, 420, 437, 468, 471, 486, 516, 529, 551, 590, 626, 637, 663, 704, 718, 728, 738, 754, 776, 828, 845, 861, 870, 902, 903, 926, 942, 947, 955, 988, 994, 1014, 1021, 1029, 1042, 1054, 1063, 1073, 1078, 1093, 1112, 1130, 1144, 1150, 1172, 1192, 1201, 1212, 1218, 1234, 1244, 1250, 1262, 1277, 1281, 1288, 1300, 1318, 1324, 1329, 1345, 1353, 1365, 1384, 1390, 1404, 1412, 1424, 1432, 1445, 1450, 1476, 1481, 1494, 1494, 1496, 1507, 1511, 1528, 1529, 1620, 1645, 2971, 2974, 3003, 3008, 3024, 3030, 3038, 3047, 3060, 3060, 3079, 3085, 3092, 3095, 3105, 3114, 3124, 3150, 3169, 3186, 3768, 3848
Zero-point energy: 9.966 eV
Entropy at 298.15 K (vibrations below 60 cm^-1 counted as 60): 598.7 J/(mol K)
Rotational constants (GHz): 0.621, 0.142, 0.128

43
OB(O)[C@]1(CCC[C@H]2Cc3cnccc3CO2)CCCO1 C15H22BNO4
O -1.17 -2.14 -1.30
B -0.75 -2.88 -0.24
O -1.53 -3.86 0.28
C 0.69 -2.59 0.38
C 0.88 -1.12 0.72
C -0.19 -0.58 1.67
C -0.04 0.90 1.98
C -0.09 1.81 0.77
C -1.32 1.59 -0.10
C -1.45 2.70 -1.12
C -2.25 2.56 -2.25
N -2.41 3.50 -3.18
C -1.74 4.64 -3.01
C -0.90 4.88 -1.92
C -0.75 3.89 -0.96
C 0.16 4.07 0.23
O -0.08 3.14 1.25
C 1.83 -3.10 -0.54
C 2.35 -4.35 0.17
C 2.06 -4.02 1.62
O 0.78 -3.41 1.58
H -2.04 -2.42 -1.61
H -1.07 -4.23 1.04
H 0.87 -0.57 -0.22
H 1.87 -0.98 1.17
H -0.16 -1.15 2.59
H -1.18 -0.76 1.23
H 0.90 1.08 2.50
H -0.84 1.22 2.66
H 0.81 1.66 0.15
H -2.21 1.58 0.55
H -1.28 0.63 -0.60
H -2.80 1.64 -2.40
H -1.87 5.40 -3.77
H -0.38 5.82 -1.84
H 0.02 5.06 0.66
H 1.20 4.00 -0.11
H 1.50 -3.29 -1.56
H 2.62 -2.34 -0.59
H 1.77 -5.23 -0.13
H 3.40 -4.54 -0.03
H 2.00 -4.88 2.28
H 2.81 -3.32 2.01

## c1cncc(-c2ccco2)c1 (3-(2-furyl)pyridine), C9H7NO

Frequencies (harmonic, cm-1): 28, 108, 154, 264, 354, 400, 439, 492, 604, 627, 681, 717, 720, 749, 810, 824, 881, 900, 921, 944, 968, 1000, 1029, 1040, 1048, 1083, 1111, 1138, 1190, 1216, 1254, 1272, 1322, 1366, 1414, 1448, 1514, 1543, 1611, 1625, 1654, 3179, 3190, 3197, 3211, 3260, 3270, 3294
Zero-point energy: 3.785 eV
Entropy at 298.15 K (vibrations below 60 cm^-1 counted as 60): 376.8 J/(mol K)
Rotational constants (GHz): 3.622, 0.707, 0.591

18
c1cncc(-c2ccco2)c1 C9H7NO
C 2.49 0.68 1.04
C 2.30 2.05 0.90
N 1.19 2.59 0.40
C 0.22 1.75 0.02
C 0.31 0.36 0.12
C -0.79 -0.49 -0.32
C -0.96 -1.84 -0.34
C -2.26 -2.07 -0.88
C -2.78 -0.85 -1.16
O -1.89 0.13 -0.82
C 1.48 -0.18 0.64
H 3.41 0.29 1.46
H 3.07 2.74 1.21
H -0.67 2.21 -0.38
H -0.26 -2.58 -0.00
H -2.75 -3.02 -1.05
H -3.71 -0.52 -1.57
H 1.59 -1.25 0.74